# Calculated isomers (isolated molecules, 298.15 K)

## C14H13F (±0.011 eV)

isomer,enthalpy above the lowest of these (eV)
C=C[C@@H]1C=C[C@H](c2ccc(F)cc2)C=C1,0.000
C=C[C@@H]1C=C[C@@H](c2ccc(F)cc2)C=C1,0.000

## C8H10O3S (±0.01 eV)

isomer,enthalpy above the lowest of these (eV)
CS(=O)(=O)/C=C\Cc1ccco1,0.095
CS(=O)(=O)/C=C/Cc1ccco1,0.000

## C6H10FNO (±0.008 eV)

isomer,enthalpy above the lowest of these (eV)
O=C[C@H]1CCC[C@@H](F)N1,0.201
O=C[C@H]1CCC[C@H](F)N1,0.000

## C7H7BrO3 (±0.02 eV)

isomer,enthalpy above the lowest of these (eV)
C#CCCC(=O)OC(=O)CBr,0.873
CC#CCC(=O)OC(=O)CBr,0.802
O=C(CBr)[C@H](O)c1ccco1,0.395
O=C(Cc1ccco1)OCBr,0.000